## Proton affinities, calculated (isolated molecules, 298.15 K, machine-learned potential, ±2 kJ/mol)

### C#Cc1ccc(Cl)nc1

| ion formed | atom | proton affinity (kJ/mol) |
| --- | --- | --- |
| C#Cc1ccc(Cl)[nH+]c1 | N | 895 |

### C#Cc1ccc(F)nc1

| ion formed | atom | proton affinity (kJ/mol) |
| --- | --- | --- |
| C#Cc1ccc(F)[nH+]c1 | N | 876 |

### C#Cc1ccc(N(C)C)cn1

| ion formed | atom | proton affinity (kJ/mol) |
| --- | --- | --- |
| C#Cc1ccc(N(C)C)c[nH+]1 | N | 974 |
| C#Cc1ccc([NH+](C)C)cn1 | N | 911 |

### C#Cc1ccc(NC(C)=O)nc1

| ion formed | atom | proton affinity (kJ/mol) |
| --- | --- | --- |
| C#Cc1ccc(NC(C)=[OH+])nc1 | O | 926 |

### C#Cc1ccc(O)nc1

| ion formed | atom | proton affinity (kJ/mol) |
| --- | --- | --- |
| C#Cc1ccc(O)[nH+]c1 | N | 903 |
| C#Cc1ccc([OH2+])nc1 | O | 728 |

### C#Cc1ccc(OC(C)=O)cn1

| ion formed | atom | proton affinity (kJ/mol) |
| --- | --- | --- |
| C#Cc1ccc(OC(C)=O)c[nH+]1 | N | 937 |
| C#Cc1ccc(OC(C)=[OH+])cn1 | O | 809 |

### C#Cc1ccc(OC(C)=O)nc1

| ion formed | atom | proton affinity (kJ/mol) |
| --- | --- | --- |
| C#Cc1ccc(OC(C)=O)[nH+]c1 | N | 933 |

### C#Cc1ccc(S(C)(=O)=O)cn1

| ion formed | atom | proton affinity (kJ/mol) |
| --- | --- | --- |
| C#Cc1ccc(S(C)(=O)=O)c[nH+]1 | N | 900 |
| C#Cc1ccc(S(C)(=O)=[OH+])cn1 | O | 806 |

### C#Cc1ccc(S(C)(=O)=O)nc1

| ion formed | atom | proton affinity (kJ/mol) |
| --- | --- | --- |
| C#Cc1ccc(S(C)(=O)=O)[nH+]c1 | N | 894 |
| C#Cc1ccc(S(C)(=O)=[OH+])nc1 | O | 838 |

### C#Cc1ccc(S)nc1

| ion formed | atom | proton affinity (kJ/mol) |
| --- | --- | --- |
| C#Cc1ccc(S)[nH+]c1 | N | 911 |
| C#Cc1ccc([SH2+])nc1 | S | 777 |

### C#Cc1ccc(SC)nc1

| ion formed | atom | proton affinity (kJ/mol) |
| --- | --- | --- |
| C#Cc1ccc(SC)[nH+]c1 | N | 927 |
| C#Cc1ccc([SH+]C)nc1 | S | 828 |

### C#Cc1ccc([N+](=O)[O-])cn1

| ion formed | atom | proton affinity (kJ/mol) |
| --- | --- | --- |
| C#Cc1ccc([N+](=O)[O-])c[nH+]1 | N | 878 |